# Geometry, calculated (isolated molecules, Å, at the energy minimum)

18
C7H9NO
H -2.77 -0.36 -0.90
C 1.33 0.35 2.30
N -1.58 1.38 -0.88
H 0.02 -0.32 -2.21
O 0.18 -0.19 1.82
H 2.08 -0.15 -0.84
C 0.39 -0.45 0.49
H 3.25 0.85 1.42
C 2.26 0.46 1.32
C -1.73 -0.04 -0.91
H -1.18 -1.90 0.18
C -0.80 -0.85 -1.74
C -0.75 -1.00 -0.24
H 1.33 0.59 3.35
C 1.64 -0.06 0.13
H -1.19 -1.68 -2.32
H -1.88 1.74 0.02
H -0.60 1.63 -0.98
SMILES: N[C@H]1C[C@H]1c1ccco1

18
C5H10N2O
C 1.42 -0.31 0.34
C -1.05 0.86 -0.96
N 2.04 0.02 1.50
H -1.11 2.86 -0.56
C -1.12 -0.43 -0.19
H -2.03 -0.54 0.40
H -0.20 2.02 0.47
H 1.71 -0.32 2.39
H -0.99 -2.62 -0.53
H -1.94 0.92 -1.59
H 2.97 0.40 1.44
C -0.49 -1.68 -0.69
H -0.18 0.84 -1.62
C 0.11 -0.99 0.51
N -1.07 1.99 -0.04
H 0.10 -1.59 -1.59
O 1.89 -0.01 -0.75
H -0.07 -1.44 1.48
SMILES: NC[C@H]1C[C@H]1C(N)=O

20
C6H11NO2
H -2.22 -0.01 -0.49
C 0.99 0.95 0.54
C -1.40 0.58 1.46
H -1.25 -2.15 -1.82
H -0.82 1.92 -0.19
H 1.37 1.82 1.08
C -0.80 -1.57 0.08
N -0.42 -2.01 -1.26
H 3.51 0.93 -1.41
H 1.27 0.08 1.14
H 0.12 -1.28 -1.71
H -0.92 0.11 2.31
C 1.76 0.85 -0.75
C -0.50 1.04 0.35
H 0.07 -1.65 0.73
H -2.27 1.17 1.70
C -1.37 -0.17 0.16
H -1.53 -2.28 0.48
O 1.30 0.62 -1.84
O 3.08 1.04 -0.55
SMILES: NC[C@H]1C[C@H]1CC(=O)O

21
C6H13NO
C -1.13 -1.75 0.26
H -1.78 0.79 -0.29
C 1.94 0.21 -1.19
H 1.05 -1.69 0.51
C -0.74 -0.52 1.03
N -0.66 1.92 1.16
O 1.94 1.28 -0.26
H -1.19 -2.70 0.78
H -1.25 2.74 1.25
H -2.38 0.77 1.35
C 0.23 -1.14 0.05
C -1.46 0.77 0.76
H 0.67 -1.28 -2.04
H -0.17 0.19 -1.59
H 0.04 2.13 0.45
C 0.60 -0.51 -1.27
H -0.49 -0.66 2.07
H 1.73 0.92 0.61
H -1.85 -1.62 -0.53
H 2.73 -0.51 -0.95
H 2.18 0.66 -2.16
SMILES: NC[C@H]1C[C@H]1CCO